Calculated reaction thermochemistry (gas phase, 298.15 K, ±1.7 kJ/mol):

reaction: reaction enthalpy (kJ/mol)
CC(N)=O (acetamide) + O (water) -> CC(=O)O (acetic acid) + N (ammonia): 0.5
CC(N)=O (acetamide) + ClCl (chlorine) -> NC(=O)CCl + Cl (hydrogen chloride): -112.5
CC(N)=O (acetamide) + C (methane) -> CC (ethane) + NC=O (formamide): 35.7